**Isomers of C6H9NS, computed (isolated molecules, 298.15 K, machine-learned potential, ±0.8 kJ/mol)**

isomer: enthalpy above the lowest of these (kJ/mol)
C#CC/N=C/CSC: 0
C#CC/N=C\CSC: 16